## Bonds broken and formed, calculated (isolated molecules, 298.15 K, bond dissociation enthalpies in kcal/mol, machine-learned potential, ±0.6 kcal/mol)

CS(=O)(=O)c1ccc2nc(C(N)=O)[nH]c2c1 + C → CC(=O)c1nc2ccc(S(C)(=O)=O)cc2[nH]1 + N
Broken: C-N in CS(=O)(=O)c1ccc2nc(C(N)=O)[nH]c2c1 107.3, C-H in C 104.7
Formed: C-C in CC(=O)c1nc2ccc(S(C)(=O)=O)cc2[nH]1 91.7, N-H in N 107.2
ΔH = 212.0 - 198.9 = 13.1 kcal/mol